Calculated effects of one substituent (gas phase, 298.15 K, ±0.5 kcal/mol)

Bond dissociation enthalpy:

substituent: molecule | product | bond dissociation enthalpy (kcal/mol)
methylthio: CSc1cc[nH]n1 | CSC1=N[N]C=C1 + [H] | 97.0
2-thienyl: c1csc(-c2cc[nH]n2)c1 | C1=CC(c2cccs2)=N[N]1 + [H] | 98.6
cyclopropyl: c1cc(C2CC2)n[nH]1 | C1=CC(C2CC2)=N[N]1 + [H] | 102.0
dimethylphosphino: CP(C)c1cc[nH]n1 | CP(C)C1=N[N]C=C1 + [H] | 102.2
propynyl: CC#Cc1cc[nH]n1 | CC#CC1=N[N]C=C1 + [H] | 102.5
cyclobutyl: c1cc(C2CCC2)n[nH]1 | C1=CC(C2CCC2)=N[N]1 + [H] | 104.7
methoxymethyl: COCc1cc[nH]n1 | COCC1=N[N]C=C1 + [H] | 106.4
oxiranyl: c1cc(C2CO2)n[nH]1 | C1=CC(C2CO2)=N[N]1 + [H] | 106.5
silyl: [SiH3]c1cc[nH]n1 | [SiH3]C1=N[N]C=C1 + [H] | 108.4
methylsulfonyl: CS(=O)(=O)c1cc[nH]n1 | CS(=O)(=O)C1=N[N]C=C1 + [H] | 111.1
carboxy: O=C(O)c1cc[nH]n1 | O=C(O)C1=N[N]C=C1 + [H] | 111.3
trifluoromethyl: FC(F)(F)c1cc[nH]n1 | FC(F)(F)C1=N[N]C=C1 + [H] | 111.6

substituent: molecule | product | bond dissociation enthalpy (kcal/mol)
dimethylamino: CN(C)c1cccc(S)c1 | CN(C)c1c[c]cc(S)c1 + [H] | 112.1
aminomethyl: NCc1cccc(S)c1 | NCc1c[c]cc(S)c1 + [H] | 112.3
isopropyl: CC(C)c1cccc(S)c1 | CC(C)c1c[c]cc(S)c1 + [H] | 112.4
methyl: Cc1cccc(S)c1 | Cc1c[c]cc(S)c1 + [H] | 112.4
benzyl: Sc1cccc(Cc2ccccc2)c1 | Sc1c[c]cc(Cc2ccccc2)c1 + [H] | 112.5
mercapto: Sc1cccc(S)c1 | Sc1c[c]cc(S)c1 + [H] | 112.6
carbamoyl: NC(=O)c1cccc(S)c1 | NC(=O)c1c[c]cc(S)c1 + [H] | 112.6
2-oxopropyl: CC(=O)Cc1cccc(S)c1 | CC(=O)Cc1c[c]cc(S)c1 + [H] | 112.7
acetyl: CC(=O)c1cccc(S)c1 | CC(=O)c1c[c]cc(S)c1 + [H] | 112.9
ethynyl: C#Cc1cccc(S)c1 | C#Cc1c[c]cc(S)c1 + [H] | 112.9
trifluoromethyl: FC(F)(F)c1cccc(S)c1 | FC(F)(F)c1c[c]cc(S)c1 + [H] | 113.3
cyano: N#Cc1cccc(S)c1 | N#Cc1c[c]cc(S)c1 + [H] | 113.5

Proton affinity:

substituent: molecule | product | proton affinity (kcal/mol)
H: C#Cc1cccc(C(=O)OC)c1 | C#Cc1cccc(C(=O)[OH+]C)c1 | 179.2
hydroxy: C#Cc1cccc(C(=O)OCO)c1 | C#Cc1cccc(C(=O)[OH+]CO)c1 | 180.5
methylsulfonyl: C#Cc1cccc(C(=O)OCS(C)(=O)=O)c1 | C#Cc1cccc(C(=O)[OH+]CS(C)(=O)=O)c1 | 181.0
methyl: C#Cc1cccc(C(=O)OCC)c1 | C#Cc1cccc(C(=O)[OH+]CC)c1 | 182.3
vinyl: C#Cc1cccc(C(=O)OCC=C)c1 | C#Cc1cccc(C(=O)[OH+]CC=C)c1 | 183.6
methylthio: C#Cc1cccc(C(=O)OCSC)c1 | C#Cc1cccc(C(=O)[OH+]CSC)c1 | 184.7
tert-butyl: C#Cc1cccc(C(=O)OCC(C)(C)C)c1 | C#Cc1cccc(C(=O)[OH+]CC(C)(C)C)c1 | 185.3
formyl: C#Cc1cccc(C(=O)OCC=O)c1 | C#Cc1cccc(C(=O)[OH+]CC=O)c1 | 185.4
cyclopropyl: C#Cc1cccc(C(=O)OCC2CC2)c1 | C#Cc1cccc(C(=O)[OH+]CC2CC2)c1 | 186.2
phenyl: C#Cc1cccc(C(=O)OCc2ccccc2)c1 | C#Cc1cccc(C(=O)[OH+]Cc2ccccc2)c1 | 186.4
hydroxymethyl: C#Cc1cccc(C(=O)OCCO)c1 | C#Cc1cccc(C(=O)[OH+]CCO)c1 | 186.9
methoxycarbonyl: C#Cc1cccc(C(=O)OCC(=O)OC)c1 | C#Cc1cccc(C(=O)[OH+]CC(=O)OC)c1 | 189.2